Heats of reaction (computed, isolated molecules, 298.15 K, from a machine-learned potential, ±0.8 kcal/mol):

reaction: type | heat of reaction (kcal/mol)
CC(=O)CNc1cccc(O)c1 + hydrogen ([H][H]) = CC(O)CNc1cccc(O)c1: hydrogenation of the C=O bond | -14.2
CC(C)(C)CC(=O)Nc1ccccc1 + chlorine (ClCl) = CC(C)(C)C(Cl)C(=O)Nc1ccccc1 + hydrogen chloride (Cl): chlorination of a saturated carbon | -29.2
CC(=O)OC(=O)C=CC(O)c1ccc(Cl)cc1 + methane (C) = CC=CC(=O)OC(C)=O + OCc1ccc(Cl)cc1: exchange of groups with methane | 5.5